**Deprotonation enthalpies, calculated (gas phase, 298.15 K, from a machine-learned potential, ±2 kJ/mol)**

C#Cc1cccc(C=CCC(=O)O)c1

{"ion_formed": "C#Cc1cccc(C=CCC(=O)[O-])c1", "atom": "O", "deprotonation_enthalpy_kj_per_mol": 1416}
{"ion_formed": "C#Cc1cccc(C=C[CH-]C(=O)O)c1", "atom": "C", "deprotonation_enthalpy_kj_per_mol": 1428}
{"ion_formed": "[C-]#Cc1cccc(C=CCC(=O)O)c1", "atom": "C", "deprotonation_enthalpy_kj_per_mol": 1538}

C#Cc1cccc(C=CCF)c1

{"ion_formed": "[C-]#Cc1cccc(C=CCF)c1", "atom": "C", "deprotonation_enthalpy_kj_per_mol": 1537}

C#Cc1cccc(C=CCN)c1

{"ion_formed": "[C-]#Cc1cccc(C=CCN)c1", "atom": "C", "deprotonation_enthalpy_kj_per_mol": 1545}
{"ion_formed": "C#Cc1cccc(C=CC[NH-])c1", "atom": "N", "deprotonation_enthalpy_kj_per_mol": 1610}

C#Cc1cccc(C=CP(C)C)c1

{"ion_formed": "[C-]#Cc1cccc(C=CP(C)C)c1", "atom": "C", "deprotonation_enthalpy_kj_per_mol": 1541}